Computed forces (±0.009 eV/Å), one bond to hydrogen stretched or pressed. Atoms in the order of the SMILES, hydrogens last

molecule	bond	relaxed length (Å)	length (Å)	force on H, away from its neighbour (eV/Å)	energy above the relaxed shape (eV)
C=CO[C@@H](/C=C/OC(F)(F)F)CN	C2–H16	1.080	0.949	6.808	0.392